Calculated bonds broken and formed (gas phase, 298.15 K, bond dissociation enthalpies in kJ/mol, from a machine-learned potential, ±2 kJ/mol)

C#CC(N)C(=O)NCC + Br -> CBr + C#CC(N)C(=O)NC: ΔH 29.6 kJ/mol
  broken: C-C in C#CC(N)C(=O)NCC 350.6, Br-H in Br 364.7
  formed: C-Br in CBr 293.5, C-H in C#CC(N)C(=O)NC 392.2